**Computed conformers of C=C/C=C(\O)C(=O)CC(C)=O (gas phase, atoms numbered as in the SMILES, hydrogens last, ±0.004 eV)**

{"conformer": "1", "shape": "C1-C2-C3-C4 180°; C3-C4-O5-H16 -178°; C3-C4-C6-O7 177°; C4-C6-C8-C9 75°; C6-C8-C9-C10 63°; hydrogen bond O5-H···O7 2.00 Å", "delta_e_ev": 0.000}
{"conformer": "2", "shape": "C1-C2-C3-C4 -180°; C3-C4-O5-H16 180°; C3-C4-C6-O7 179°; C4-C6-C8-C9 -176°; C6-C8-C9-C10 -75°; hydrogen bond O5-H···O7 2.00 Å", "delta_e_ev": 0.053}
{"conformer": "3", "shape": "C1-C2-C3-C4 -180°; C3-C4-O5-H16 179°; C3-C4-C6-O7 180°; C4-C6-C8-C9 -82°; C6-C8-C9-C10 -176°; hydrogen bond O5-H···O7 1.99 Å", "delta_e_ev": 0.071}
{"conformer": "4", "shape": "C1-C2-C3-C4 -1°; C3-C4-O5-H16 -178°; C3-C4-C6-O7 177°; C4-C6-C8-C9 75°; C6-C8-C9-C10 62°; hydrogen bond O5-H···O7 1.97 Å", "delta_e_ev": 0.086}
{"conformer": "5", "shape": "C1-C2-C3-C4 179°; C3-C4-O5-H16 148°; C3-C4-C6-O7 -14°; C4-C6-C8-C9 80°; C6-C8-C9-C10 108°; hydrogen bond O5-H···O11 1.80 Å", "delta_e_ev": 0.117}